Calculated deprotonation enthalpies (isolated molecules, 298.15 K, ±0.02 eV)

OCCC1C2CCCC12:

ion formed: atom, deprotonation enthalpy (eV)
- [O-]CCC1C2CCCC12: O, 16.315

O=C(CCF)NCBr:

- O=C([CH-]CF)NCBr: C, 15.309